**Tautomers, computed (gas phase, 298.15 K, ±1.5 to 3 kJ/mol)**

tautomer A: tautomer B; ΔH (A to B) (kJ/mol); ΔG (A to B) (kJ/mol)
- Oc1cncc(C2CC2)c1: O=C1CN=CC(=C2CC2)C1; 125.7; 121.2
- Oc1cncc(C2CC2)c1: OC1=CC(=C2CC2)C=NC1; 136.4; 133.6
- Oc1cncc(C2CC2)c1: O=C1C=NC=C(C2CC2)C1; 86.2; 82.6
- Oc1cncc(C2CC2)c1: O=C1C=C(C2CC2)C=NC1; 69.7; 67.3
- CC(=O)c1nc2c(s1)OCN2: C=C(O)c1nc2c(s1)OCN2; 47.7; 51.4
- COc1c[nH]c(C(F)(F)F)n1: COc1cnc(C(F)(F)F)[nH]1; 11.2; 11.6
- CC(C)CC(=O)c1cccc(S(C)(=O)=O)c1: CC(C)C=C(O)c1cccc(S(C)(=O)=O)c1; 43.8; 42.6
- CSc1cc(N)on1: CSC1=NOC(=N)C1; 30.2; 30.6
- CSc1cc(N)on1: CSc1cc(=N)o[nH]1; 83.4; 83.0
- CSC1CCN(NC(C)=O)CC1: CSC1CCN(N=C(C)O)CC1; 17.2; 20.4
- CSC1CCN(NC(C)=O)CC1: C=C(O)NN1CCC(SC)CC1; 89.0; 93.2
- COC(Cc1ccc(OC)cc1)=NCOC(C)=O: C=C(O)OCN=C(Cc1ccc(OC)cc1)OC; 109.2; 112.6
- CN(C)CC=NCC=O: CN(C)CC=NC=CO; -1.6; 2.1
- c1cc2[nH]ccc2nn1: c1cc2nccc-2[nH]n1; 23.7; 24.5
- c1cc2[nH]ccc2nn1: c1cc2n[nH]ccc-2n1; 25.3; 26.1
- CC(=O)Oc1ccc2cc(C(C)C)oc2c1: C=C(O)Oc1ccc2cc(C(C)C)oc2c1; 107.3; 108.8
- CC(C)C1CCN(S)C(=O)C1: CC(C)C1C=C(O)N(S)CC1; 77.5; 80.6
- CS(=O)(=O)C1CC(CO)C(=O)O1: CS(=O)(=O)C1CC(CO)=C(O)O1; 101.6; 99.4